**Electron affinities of radicals (computed, isolated molecules, 298.15 K, ±0.02 eV)**

{"radical": "CN=NC[NH]", "anion": "CN=NC[NH-]", "electron_affinity_ev": 1.151}
{"radical": "O=C([CH]Cl)CCl", "anion": "O=C([CH-]Cl)CCl", "electron_affinity_ev": 2.330}
{"radical": "[C]#CCC1=CC1", "anion": "[C-]#CCC1=CC1", "electron_affinity_ev": 3.020}
{"radical": "[CH2]C(=O)CCCC(=O)O", "anion": "[CH2-]C(=O)CCCC(=O)O", "electron_affinity_ev": 2.781}
{"radical": "CC(=O)CC[CH]C(=O)O", "anion": "CC(=O)CC[CH-]C(=O)O", "electron_affinity_ev": 1.956}
{"radical": "CC(=O)CCCC([O])=O", "anion": "CC(=O)CCCC(=O)[O-]", "electron_affinity_ev": 3.630}
{"radical": "[CH2]C(=O)OCN=C=S", "anion": "[CH2-]C(=O)OCN=C=S", "electron_affinity_ev": 2.341}
{"radical": "C=Cc1cnccc1[NH]", "anion": "C=Cc1cnccc1[NH-]", "electron_affinity_ev": 2.348}
{"radical": "CSN1CCOC([NH])C1", "anion": "CSN1CCOC([NH-])C1", "electron_affinity_ev": 1.503}
{"radical": "CC[N]C(=O)NC1CC1", "anion": "CC[N-]C(=O)NC1CC1", "electron_affinity_ev": 2.400}
{"radical": "CCNC(=O)[N]C1CC1", "anion": "CCNC(=O)[N-]C1CC1", "electron_affinity_ev": 2.132}
{"radical": "FC1CC2CCC[N]C12", "anion": "FC1CC2CCC[N-]C12", "electron_affinity_ev": 1.099}